One bond to hydrogen stretched or pressed, calculated positions (nm) and forces (kJ/mol/nm, ±9). Atoms in the order of the SMILES, hydrogens last

molecule,bond,relaxed length (nm),length (nm),"force on H, away from its neighbour (kJ/mol/nm)",energy above the relaxed shape (kJ/mol)
CC(=O)O/C=C/C(=O)CBr,C9–H16,0.1087,0.1196,-2585,15.6
C#CC[C@H]1CC[C@@H]1C(C)=O,C4–H14,0.1090,0.0960,6080,34.7
c1ccc(Cc2ncccn2)cc1,C13–H23,0.1081,0.0951,6450,36.9

# CC(=O)O/C=C/C(=O)CBr

{"atoms": ["C", "C", "O", "O", "C", "C", "C", "O", "C", "Br", "H", "H", "H", "H", "H", "H", "H"],
 "positions": [[-0.0653, 0.1681, -0.3198], [0.033, 0.1094, -0.2239], [0.1517, 0.1045, -0.2365], [-0.0334, 0.0593, -0.114], [0.0428, 0.0029, -0.0162], [-0.0159, -0.0484, 0.092], [0.0674, -0.1108, 0.1964], [0.1884, -0.1174, 0.1908], [-0.0055, -0.1728, 0.3137], [-0.1086, -0.0377, 0.4077], [-0.139, 0.0932, -0.3474], [-0.118, 0.2503, -0.2716], [-0.0127, 0.2038, -0.4076], [0.1496, 0.0028, -0.0322], [-0.1233, -0.0451, 0.1041], [-0.084, -0.2554, 0.2774], [0.0659, -0.2141, 0.3837]],
 "forces": [[3.0, 28.0, 15.0], [-14.0, -18.0, 23.0], [7.0, 1.0, -2.0], [-1.0, 18.0, -29.0], [10.0, 5.0, -8.0], [-6.0, -4.0, 20.0], [-144.0, -49.0, -50.0], [53.0, -5.0, 28.0], [-1630.0, -1603.0, -732.0], [12.0, -25.0, -19.0], [-6.0, -10.0, -2.0], [6.0, -14.0, -6.0], [-2.0, 2.0, -6.0], [1.0, -3.0, 2.0], [8.0, -3.0, 2.0], [1737.0, 1756.0, 763.0], [-36.0, -76.0, 4.0]]}

# C#CC[C@H]1CC[C@@H]1C(C)=O

{"atoms": ["C", "C", "C", "C", "C", "C", "C", "C", "C", "O", "H", "H", "H", "H", "H", "H", "H", "H", "H", "H", "H", "H"],
 "positions": [[-0.1716, 0.2983, 0.0058], [-0.0844, 0.2416, 0.0669], [0.0202, 0.169, 0.1388], [0.017, 0.0189, 0.1127], [-0.1137, -0.0602, 0.1351], [-0.079, -0.1452, 0.0109], [0.0174, -0.0314, -0.0325], [0.1488, -0.0699, -0.0944], [0.1416, -0.1404, -0.2274], [0.2543, -0.0472, -0.0391], [-0.2478, 0.35, -0.0469], [0.1177, 0.2082, 0.1094], [0.0093, 0.1876, 0.2458], [0.0901, -0.0221, 0.1596], [-0.1258, -0.1117, 0.2301], [-0.2006, 0.0026, 0.1162], [-0.1596, -0.1716, -0.057], [-0.0235, -0.2351, 0.0379], [-0.0351, 0.0382, -0.0984], [0.0872, -0.2342, -0.216], [0.2416, -0.16, -0.2648], [0.0861, -0.0796, -0.2989]],
 "forces": [[1.0, -5.0, 1.0], [28.0, 3.0, 23.0], [-103.0, 29.0, -67.0], [-4415.0, 2519.0, -2855.0], [-36.0, 30.0, -57.0], [30.0, -15.0, 11.0], [-73.0, 37.0, -70.0], [-58.0, 1.0, -14.0], [8.0, 5.0, 11.0], [31.0, 8.0, 35.0], [-5.0, 4.0, -4.0], [15.0, 1.0, -4.0], [1.0, 1.0, 9.0], [4613.0, -2594.0, 2993.0], [9.0, -5.0, 12.0], [-17.0, -2.0, 5.0], [-10.0, -8.0, -7.0], [-14.0, 11.0, -3.0], [-4.0, -16.0, -11.0], [-4.0, -9.0, -4.0], [4.0, -7.0, 0.0], [-2.0, 10.0, -3.0]]}

# c1ccc(Cc2ncccn2)cc1

{"atoms": ["C", "C", "C", "C", "C", "C", "N", "C", "C", "C", "N", "C", "C", "H", "H", "H", "H", "H", "H", "H", "H", "H", "H"],
 "positions": [[0.2292, -0.2506, -0.0599], [0.0958, -0.2861, -0.0424], [0.0101, -0.2024, 0.0281], [0.0566, -0.0828, 0.0823], [-0.0377, 0.01, 0.1552], [-0.1021, 0.105, 0.0581], [-0.0377, 0.2197, 0.0337], [-0.0932, 0.3006, -0.0566], [-0.211, 0.269, -0.1224], [-0.2696, 0.1478, -0.089], [-0.2163, 0.065, 0.0009], [0.1902, -0.0475, 0.0639], [0.2761, -0.1311, -0.0066], [0.296, -0.3158, -0.1143], [0.0586, -0.3789, -0.0835], [-0.0939, -0.2295, 0.0411], [-0.1159, -0.0475, 0.2044], [0.017, 0.068, 0.2292], [-0.0411, 0.3934, -0.0763], [-0.2551, 0.3352, -0.1952], [-0.3621, 0.1156, -0.135], [0.2264, 0.0459, 0.1046], [0.3672, -0.1063, -0.0181]],
 "forces": [[-127.0, 26.0, 60.0], [22.0, -12.0, -19.0], [-13.0, -2.0, 12.0], [14.0, 36.0, -1.0], [-21.0, -14.0, -13.0], [-9.0, 10.0, -15.0], [-17.0, -10.0, -1.0], [41.0, 23.0, 3.0], [-29.0, -28.0, 4.0], [20.0, 21.0, 6.0], [14.0, 1.0, 11.0], [-133.0, -74.0, -1.0], [-5962.0, -1643.0, 742.0], [18.0, -7.0, -11.0], [-13.0, -12.0, -3.0], [9.0, -2.0, -2.0], [9.0, 9.0, 4.0], [3.0, 1.0, 12.0], [-14.0, -18.0, 6.0], [-1.0, 6.0, -6.0], [-6.0, -4.0, -6.0], [16.0, 11.0, 6.0], [6178.0, 1680.0, -786.0]]}